Calculated geometry (isolated molecules, Å, at the energy minimum)

**O/C=C/C=C\c1ccncc1, C9H9NO**

Rotational constants (GHz): 2.602, 0.524, 0.455

20
O/C=C/C=C\c1ccncc1
O -1.142 3.762 -1.307
C -1.481 2.923 -0.293
C -0.938 1.704 -0.185
C -1.325 0.812 0.885
C -0.833 -0.414 1.149
C 0.261 -1.100 0.453
C 1.410 -0.454 -0.008
C 2.398 -1.193 -0.644
N 2.334 -2.511 -0.849
C 1.242 -3.130 -0.390
C 0.203 -2.482 0.262
H -1.648 4.571 -1.234
H -2.204 3.294 0.424
H -0.227 1.384 -0.934
H -2.135 1.161 1.517
H -1.309 -0.984 1.938
H 1.551 0.605 0.153
H 3.294 -0.701 -1.001
H 1.200 -4.199 -0.550
H -0.651 -3.046 0.611

**O/C=C\C=C/c1ccncc1, C9H9NO**

Rotational constants (GHz): 3.328, 0.502, 0.449

20
O/C=C\C=C/c1ccncc1
O -0.780 3.381 -2.517
C -0.846 2.992 -1.220
C -0.673 1.748 -0.743
C -0.467 0.579 -1.573
C -0.108 -0.656 -1.169
C 0.248 -1.073 0.191
C -0.083 -2.357 0.631
C 0.257 -2.750 1.917
N 0.911 -1.972 2.784
C 1.248 -0.754 2.353
C 0.947 -0.264 1.089
H -0.517 2.636 -3.063
H -1.059 3.827 -0.572
H -0.738 1.628 0.328
H -0.688 0.678 -2.631
H -0.109 -1.446 -1.910
H -0.611 -3.040 -0.022
H -0.006 -3.739 2.271
H 1.795 -0.138 3.055
H 1.280 0.722 0.801